## Proton affinities (computed, gas phase, 298.15 K, from a machine-learned potential, ±0.5 kcal/mol)

### O=C(CC=CC[N+](=O)[O-])OO

ion formed	atom	proton affinity (kcal/mol)
O=[N+]([O-])CC=CCC(=[OH+])OO	O	197.4
O=C(CC=CC[N+](=O)[O-])[OH+]O	O	177.8

### O=C(O)CC=CCC1CC1

ion formed	atom	proton affinity (kcal/mol)
OC(=[OH+])CC=CCC1CC1	O	200.1

### O=C(O)CC=CCOS(=O)(=O)O

ion formed	atom	proton affinity (kcal/mol)
O=S(=O)(O)OCC=CCC(O)=[OH+]	O	201.0
O=C([OH2+])CC=CCOS(=O)(=O)O	O	183.1